Heats of reaction, computed (gas phase, 298.15 K, ±0.6 kcal/mol)

| reaction | reaction enthalpy (kcal/mol) | Gibbs energy of reaction (kcal/mol) |
| --- | --- | --- |
| C=CCC(=NO)C(C)C + ClCl = C=CC(Cl)C(=NO)C(C)C + Cl | -26.5 | -25.9 |
| O=CC1=CC2CCC1C2 + CO = COC(O)C1=CC2CCC1C2 | -7.5 | 5.1 |
| N#CCS + ClCl = N#CC(S)Cl + Cl | -22.1 | -21.6 |
| COC1CCCCC1 + ClCl = ClCOC1CCCCC1 + Cl | -33.0 | -32.2 |
| O=[N+]([O-])OC[SiH3] + O = OC[SiH3] + O[N+](=O)[O-] | 7.4 | 6.2 |
| OB(O)CBr + ClCl = OB(O)C(Cl)Br + Cl | -24.1 | -23.6 |
| CS(=O)(=O)CC#CCS + ClCl = O=S(=O)(CCl)CC#CCS + Cl | -23.3 | -22.3 |
| CCC1CCOCS1 + ClCl = CCC1(Cl)CCOCS1 + Cl | -31.5 | -30.4 |